**Reaction energies, computed (gas phase, 298.15 K, machine-learned potential, ±0.8 kcal/mol)**

| reaction | type | reaction enthalpy (kcal/mol) |
| --- | --- | --- |
| CC(=O)Oc1cccc(C=O)c1 + NO → CC(=O)Oc1cccc(C=NO)c1 + O | oxime formation | -12.6 |
| CC(=O)Oc1cccc(C=O)c1 + ClCl → O=Cc1cccc(OC(=O)CCl)c1 + Cl | chlorination of a saturated carbon | -22.2 |
| CC(=O)Oc1cccc(C=O)c1 + ClCl → CC(=O)Oc1cc(C=O)ccc1Cl + Cl | chlorination of the aromatic ring | -28.1 |
| CC(=O)Oc1cccc(C=O)c1 + ClCl → CC(=O)Oc1ccc(Cl)c(C=O)c1 + Cl | chlorination of the aromatic ring | -26.9 |
| CC(CC(C)(C)C)OS(=O)(=O)O + ClCl → CC(C)(C)CC(CCl)OS(=O)(=O)O + Cl | chlorination of a saturated carbon | -27.5 |
| CC(CC(C)(C)C)OS(=O)(=O)O + ClCl → CC(CC(C)(C)CCl)OS(=O)(=O)O + Cl | chlorination of a saturated carbon | -30.2 |
| CC(CC(C)(C)C)OS(=O)(=O)O + C → CC + CC(C)(C)CCOS(=O)(=O)O | exchange of groups with methane | 6.0 |
| CC(CC(C)(C)C)OS(=O)(=O)O + O → CC(O)CC(C)(C)C + O=S(=O)(O)O | hydrolysis of the sulfonate or sulfate | 6.5 |
| C#Cc1cccc2cc(CN)[nH]c12 + C → C#Cc1cccc2cc(C)[nH]c12 + CN | exchange of groups with methane | 5.1 |
| C#Cc1cccc2cc(CN)[nH]c12 + ClCl → C#Cc1cccc2cc(C(N)Cl)[nH]c12 + Cl | chlorination of a saturated carbon | -33.6 |
| C#Cc1cccc2cc(CN)[nH]c12 + ClCl → C#Cc1cccc2c(Cl)c(CN)[nH]c12 + Cl | chlorination of the aromatic ring | -28.1 |
| C#Cc1cccc2cc(CN)[nH]c12 + ClCl → C#Cc1c(Cl)ccc2cc(CN)[nH]c12 + Cl | chlorination of the aromatic ring | -28.6 |
| Brc1cnc(Br)cn1 + O[N+](=O)[O-] → O=[N+]([O-])c1nc(Br)cnc1Br + O | nitration of the aromatic ring with nitric acid | -20.1 |
| Brc1cnc(Br)cn1 + ClCl → Clc1nc(Br)cnc1Br + Cl | chlorination of the aromatic ring | -27.5 |
| Brc1cnc(Br)cn1 + Cl → Clc1cnc(Br)cn1 + Br | exchange of bromine for chlorine | 0.7 |
| Fc1ccnc(-c2ccccc2)c1 + ClCl → Fc1ccnc(-c2ccc(Cl)cc2)c1 + Cl | chlorination of the aromatic ring | -29.4 |
| Fc1ccnc(-c2ccccc2)c1 + O[N+](=O)[O-] → O=[N+]([O-])c1cnc(-c2ccccc2)cc1F + O | nitration of the aromatic ring with nitric acid | -21.8 |
| Fc1ccnc(-c2ccccc2)c1 + ClCl → Fc1ccnc(-c2ccccc2)c1Cl + Cl | chlorination of the aromatic ring | -23.2 |
| Fc1ccnc(-c2ccccc2)c1 + O[N+](=O)[O-] → O=[N+]([O-])c1cc(F)cc(-c2ccccc2)n1 + O | nitration of the aromatic ring with nitric acid | -28.0 |
| C=CC(SC=CF)c1ccco1 + O[N+](=O)[O-] → C=CC(SC=CF)c1ccc([N+](=O)[O-])o1 + O | nitration of the aromatic ring with nitric acid | -25.8 |
| C=CC(SC=CF)c1ccco1 + Cl → C=CC(SCC(F)Cl)c1ccco1 | addition of hydrogen chloride to the C=C bond | -17.1 |
| C=CC(SC=CF)c1ccco1 + [H][H] → CCC(SC=CF)c1ccco1 | hydrogenation of the C=C bond | -31.8 |
| C=CC(SC=CF)c1ccco1 + OO → C=CC(c1ccco1)S(=O)C=CF + O | oxidation of the sulfur atom with hydrogen peroxide | -51.1 |